# Computed enthalpies of isomers of C8H13N3O (gas phase, 298.15 K, ±0.5 kcal/mol)

| isomer | ΔH relative to the lowest isomer listed (kcal/mol) |
| --- | --- |
| CC(=O)Nc1nc(C(C)C)c[nH]1 | 0.0 |
| CCc1c(O)ncnc1N(C)C | 20.2 |
| NCC[C@@](N)(O)c1ccncc1 | 21.8 |
| C=C(C)C[C@@](N)(C#N)NC(C)=O | 29.0 |
| CC(=O)Cc1cc(N(C)C)n[nH]1 | 40.8 |
| N#C[C@@H](N)C(=O)NCC1CCC1 | 40.9 |
| CN(C)N1CC[C@@H](C#N)CC1=O | 47.0 |
| c1[nH]nnc1C[C@@H]1CCCOC1 | 50.6 |
| CC(C)(CCO)c1cnncn1 | 52.7 |
| CN(CNO)c1cccc(N)c1 | 64.3 |
| C[C@@H](CCC1CC1)C(=O)N=[N+]=[N-] | 72.2 |
| C=CN(N)c1c[nH]c(OCC)c1 | 76.4 |